## Conformers of C1CC[C@@]23SCCC[C@H]2NC[C@H]3C1 (computed, isolated molecules, atoms numbered as in the SMILES, hydrogens last, from a machine-learned potential, ±0.4 kJ/mol)

conformer	shape	energy above the lowest (kJ/mol)
1	S5 on C4 axial; C9 on C4 equatorial; C11 on C12 axial; C3 on C4 axial; C12 on C4 equatorial; N10 on C9 equatorial	0.00
2	differs in other angles	17.36
3	differs in other angles	27.41